Reaction energies, computed (isolated molecules, 298.15 K, from a machine-learned potential, ±0.6 kcal/mol)

reaction	heat of reaction (kcal/mol)	ΔG (kcal/mol)
CC1CC(S)C(=O)O1 + ClCl -> CC1CC(S)(Cl)C(=O)O1 + Cl	-27.1	-26.3
CC1CC(S)C(=O)O1 + ClCl -> O=C1OC(CCl)CC1S + Cl	-26.6	-26.2
C=CCNCC(N)=O + C -> C=C + CCNCC(N)=O	4.4	3.3
C=CCNCC(N)=O + O -> NC(=O)CNCCCO	-10.7	1.3
C=CCNCC(N)=O + O -> CC(O)CNCC(N)=O	-13.4	-2.2
C=CCNCC(N)=O + C -> C=CCNC + CC(N)=O	6.0	2.4
Sc1cnc(S)cn1 + ClCl -> Sc1cnc(S)c(Cl)n1 + Cl	-30.0	-29.6
Sc1cnc(S)cn1 + O[N+](=O)[O-] -> O=[N+]([O-])c1nc(S)cnc1S + O	-23.5	-22.3
CC(C)C1=NNCC1 + ClCl -> CC(CCl)C1=NNCC1 + Cl	-29.0	-28.5
CC(C)C1=NNCC1 + C -> CC1=NNCC1 + CCC	3.7	1.9
CC(C)C1=NNCC1 + [H][H] -> CC(C)C1CCNN1	-11.2	-2.7
CC(C)C1=NNCC1 + ClCl -> CC(C)C1=NNC(Cl)C1 + Cl	-34.8	-34.3
CCC=CS + C -> C=CS + CCC	4.8	4.1
CCC=CS + Cl -> CCCC(S)Cl	-12.7	-1.6
CCC=CS + O -> CCCC(O)S	-10.9	1.0
CCC=CS + C=CC=C -> CCC1CC=CCC1S	-39.5	-23.8
CNCCC1CCCN1 + C -> CC1CCCN1 + CCNC	3.8	1.4
CNCCC1CCCN1 + ClCl -> CNCCC1CC(Cl)CN1 + Cl	-30.0	-29.0
CNCCC1CCCN1 + ClCl -> CNCCC1NCCC1Cl + Cl	-31.4	-30.6
CNCCC1CCCN1 + C -> CCC1CCCN1 + CNC	5.8	3.5